## Conformers, computed (isolated molecules, atoms numbered as in the SMILES, hydrogens last, ±0.004 eV)

### CC(=O)[C@H]1CO[C@H](C(F)(F)F)C1

conformer	shape	relative energy (eV)
1	C1-C2-C4-C5 80°; O6-C7-C8-F9 61°	0.000
2	C1-C2-C4-C5 63°; O6-C7-C8-F9 60°	0.006
3	C1-C2-C4-C5 73°; O6-C7-C8-F9 175°	0.034
4	C1-C2-C4-C5 -178°; O6-C7-C8-F9 56°	0.053
5	C1-C2-C4-C5 -58°; O6-C7-C8-F9 -179°	0.066

### CC(=O)[C@H]1CO[C@@H](C(F)(F)F)C1

conformer	shape	relative energy (eV)
1	C1-C2-C4-C5 67°; O6-C7-C8-F9 180°	0.000
2	C1-C2-C4-C5 -173°; O6-C7-C8-F9 -61°	0.017
3	C1-C2-C4-C5 -50°; O6-C7-C8-F9 -61°	0.055

### CN(CB(O)O)C(=O)CCl

conformer	shape	relative energy (eV)
1	C1-N2-C3-B4 111°; N2-C3-B4-O5 57°; C3-B4-O5-H16 1°; C3-B4-O6-H17 -178°; C1-N2-C7-O8 -178°; hydrogen bond O5-H···O8 1.83 Å	0.000
2	C1-N2-C3-B4 107°; N2-C3-B4-O5 -124°; C3-B4-O5-H16 -178°; C3-B4-O6-H17 1°; C1-N2-C7-O8 -176°; hydrogen bond O6-H···O8 1.84 Å	0.009
3	C1-N2-C3-B4 -154°; N2-C3-B4-O5 -132°; C3-B4-O5-H16 22°; C3-B4-O6-H17 178°; C1-N2-C7-O8 -174°	0.111
4	C1-N2-C3-B4 84°; N2-C3-B4-O5 11°; C3-B4-O5-H16 -2°; C3-B4-O6-H17 2°; C1-N2-C7-O8 -5°	0.277

### C/C(O)=C/C(=O)CF

conformer	shape	relative energy (eV)
1	C1-C2-O3-H12 -180°; C2-C4-C5-O6 0°; C4-C5-C7-F8 -1°; hydrogen bond O3-H···O6 1.65 Å	0.000
2	C1-C2-O3-H12 -180°; C2-C4-C5-O6 0°; C4-C5-C7-F8 180°; hydrogen bond O3-H···O6 1.67 Å	0.104